One bond to hydrogen stretched or pressed, calculated positions (Å) and forces (eV/Å, ±0.009). Atoms in the order of the SMILES, hydrogens last

| molecule | bond | relaxed length (Å) | length (Å) | force on H, away from its neighbour (eV/Å) | energy above the relaxed shape (eV) |
| --- | --- | --- | --- | --- | --- |
| C[C@@H](CC(=O)O)OC(=O)Cc1ccc(C#N)cc1 | C1–H19 | 1.089 | 0.958 | 6.455 | 0.373 |

**C[C@@H](CC(=O)O)OC(=O)Cc1ccc(C#N)cc1**

atom x y z Fx Fy Fz
C1 1.908 -0.637 -3.358 -5.522 2.536 0.805
C2 1.605 -0.514 -1.883 -0.093 0.083 -0.016
C3 2.598 0.369 -1.147 -0.015 -0.023 -0.024
C4 2.164 0.647 0.268 0.012 -0.013 -0.032
O5 2.092 1.737 0.771 -0.004 0.008 0.019
O6 1.851 -0.486 0.927 -0.003 0.009 0.004
O7 0.325 0.133 -1.689 -0.016 -0.023 0.030
C8 -0.751 -0.672 -1.661 0.005 -0.004 0.017
O9 -0.733 -1.844 -1.930 0.007 0.014 -0.005
C10 -1.959 0.087 -1.163 0.003 0.018 0.001
C11 -1.862 0.191 0.340 0.001 -0.003 -0.002
C12 -1.201 1.264 0.935 0.005 0.006 -0.024
C13 -1.040 1.319 2.311 0.012 0.032 0.023
C14 -1.547 0.290 3.107 0.015 0.014 0.001
C15 -1.379 0.338 4.532 -0.005 -0.006 -0.006
N16 -1.240 0.371 5.681 0.001 0.003 0.002
C17 -2.212 -0.788 2.521 -0.012 -0.012 0.011
C18 -2.364 -0.833 1.144 0.016 0.009 0.000
H19 2.770 -1.036 -3.482 5.810 -2.687 -0.833
H20 1.165 -1.266 -3.841 -0.086 0.058 0.014
H21 1.908 0.345 -3.828 -0.096 0.042 0.011
H22 1.549 -1.496 -1.417 -0.003 -0.009 0.001
H23 2.712 1.326 -1.650 0.002 0.010 0.005
H24 3.567 -0.132 -1.124 0.007 0.001 0.003
H25 1.548 -0.220 1.805 -0.001 -0.006 0.005
H26 -2.847 -0.464 -1.458 -0.011 -0.008 -0.002
H27 -1.974 1.079 -1.610 -0.001 -0.002 -0.003
H28 -0.788 2.051 0.319 -0.005 -0.012 0.008
H29 -0.518 2.149 2.768 -0.011 -0.022 -0.010
H30 -2.599 -1.581 3.145 -0.004 -0.002 -0.002
H31 -2.864 -1.675 0.686 -0.011 -0.011 -0.006